Computed conformers (gas phase, atoms numbered as in the SMILES, hydrogens last, from a machine-learned potential, ±0.1 kcal/mol):

C[C@H]1CN[C@@H]2CCSC[C@@]12C(F)F

{"conformer": "1", "shape": "C9-C10-C11-F12 178°; N4 on C5 equatorial; C11 on C10 axial; C2 on C10 equatorial", "energy_above_the_lowest_kcal_per_mol": 0.00}
{"conformer": "2", "shape": "C9-C10-C11-F12 171°; N4 on C5 equatorial; C11 on C10 axial; C2 on C10 equatorial", "energy_above_the_lowest_kcal_per_mol": 2.42}
{"conformer": "3", "shape": "C9-C10-C11-F12 -66°; N4 on C5 equatorial; C11 on C10 axial; C2 on C10 equatorial", "energy_above_the_lowest_kcal_per_mol": 3.93}
{"conformer": "4", "shape": "C9-C10-C11-F12 -73°; N4 on C5 equatorial; C11 on C10 axial; C2 on C10 equatorial", "energy_above_the_lowest_kcal_per_mol": 5.05}
{"conformer": "5", "shape": "C9-C10-C11-F12 -58°", "energy_above_the_lowest_kcal_per_mol": 6.95}

C[C@H]1CN[C@H]2NCC[C@H]21

{"conformer": "1", "shape": "differs in other angles", "energy_above_the_lowest_kcal_per_mol": 0.00}
{"conformer": "2", "shape": "differs in other angles", "energy_above_the_lowest_kcal_per_mol": 1.70}
{"conformer": "3", "shape": "differs in other angles", "energy_above_the_lowest_kcal_per_mol": 3.14}

C[C@H]1CN[C@H]2OCCCC[C@@H]12

{"conformer": "1", "shape": "differs in other angles", "energy_above_the_lowest_kcal_per_mol": 0.00}
{"conformer": "2", "shape": "differs in other angles", "energy_above_the_lowest_kcal_per_mol": 1.89}
{"conformer": "3", "shape": "differs in other angles", "energy_above_the_lowest_kcal_per_mol": 3.02}
{"conformer": "4", "shape": "differs in other angles", "energy_above_the_lowest_kcal_per_mol": 3.17}
{"conformer": "5", "shape": "differs in other angles", "energy_above_the_lowest_kcal_per_mol": 4.54}

C[C@H]1CN[C@@H]2OCCCC[C@H]12

{"conformer": "1", "shape": "differs in other angles", "energy_above_the_lowest_kcal_per_mol": 0.00}
{"conformer": "2", "shape": "differs in other angles", "energy_above_the_lowest_kcal_per_mol": 0.50}
{"conformer": "3", "shape": "differs in other angles", "energy_above_the_lowest_kcal_per_mol": 3.34}
{"conformer": "4", "shape": "differs in other angles", "energy_above_the_lowest_kcal_per_mol": 5.72}